Reaction enthalpies from bond strengths, calculated (isolated molecules, 298.15 K, bond dissociation enthalpies in kJ/mol, ±2 kJ/mol)

CC(=O)C=CC(F)(F)F + hydrogen peroxide, OO → OC(F)(F)F + CC(=O)C=CO
Broken: C-C in CC(=O)C=CC(F)(F)F 447.7, O-O in hydrogen peroxide, OO 209.5
Formed: C-O in OC(F)(F)F 479.6, C-O in CC(=O)C=CO 499.0
ΔH = 657.2 - 978.6 = -321.4 kJ/mol